Isomers, calculated (gas phase, 298.15 K, from a machine-learned potential, ±0.3 kcal/mol)

C7H11NO5S:

| isomer | ΔH relative to the lowest isomer listed (kcal/mol) |
| --- | --- |
| CC(=O)N[C@H]1C[C@@H](S(C)(=O)=O)C(=O)O1 | 0.0 |
| CC(=O)N[C@H]1C[C@H](S(C)(=O)=O)C(=O)O1 | 2.1 |

C15H22N4:

| isomer | ΔH relative to the lowest isomer listed (kcal/mol) |
| --- | --- |
| C[C@@H]1CC[C@@H](/N=C/[C@H]2CCc3ncnnc3C2)CC1 | 0.0 |
| C[C@@H]1CC[C@@H](/N=C\[C@H]2CCc3ncnnc3C2)CC1 | 4.8 |
| C[C@@H]1CC[C@H](/N=C\[C@H]2CCc3ncnnc3C2)CC1 | 7.1 |

C19H23BrN2OS:

| isomer | ΔH relative to the lowest isomer listed (kcal/mol) |
| --- | --- |
| CCc1c(C(=O)c2cc(C(C)(C)C)[nH]n2)ccc(C)c1/C(Br)=C\S | 0.0 |
| CCc1c(C(=O)c2cc(C(C)(C)C)[nH]n2)ccc(C)c1/C(Br)=C/S | 0.4 |